# Vibrations (computed, isolated molecules, harmonic)

## CC(=O)[C@H]1NC(=O)[C@H]1c1ccc([N+](=O)[O-])cc1, C11H10N2O4

Frequencies (harmonic, cm-1): 32, 43, 53, 60, 70, 89, 106, 125, 189, 220, 282, 297, 325, 366, 396, 418, 461, 492, 514, 534, 571, 605, 638, 644, 703, 722, 753, 765, 800, 851, 864, 876, 890, 947, 960, 986, 998, 1004, 1036, 1040, 1074, 1123, 1134, 1149, 1190, 1204, 1210, 1227, 1270, 1314, 1343, 1353, 1364, 1386, 1389, 1408, 1451, 1471, 1484, 1538, 1587, 1651, 1655, 1776, 1867, 3042, 3062, 3104, 3112, 3166, 3185, 3198, 3235, 3236, 3611
Zero-point energy: 126.2 kcal/mol
Entropy at 298.15 K (vibrations below 60 cm^-1 counted as 60): 528.0 J/(mol K)
Rotational constants (GHz): 0.922, 0.271, 0.252

## CC(=O)[C@H]1NC(=O)[C@@H]1c1ccc([N+](=O)[O-])cc1, C11H10N2O4

Frequencies (harmonic, cm-1): 28, 43, 47, 58, 68, 99, 143, 157, 168, 224, 258, 289, 338, 365, 417, 430, 460, 482, 514, 528, 541, 602, 608, 638, 697, 730, 745, 760, 828, 851, 864, 870, 907, 942, 992, 997, 1009, 1016, 1037, 1040, 1060, 1124, 1133, 1162, 1184, 1204, 1228, 1248, 1278, 1320, 1331, 1346, 1363, 1379, 1386, 1402, 1440, 1465, 1480, 1538, 1585, 1650, 1653, 1772, 1860, 3046, 3058, 3093, 3114, 3170, 3178, 3204, 3235, 3236, 3614
Zero-point energy: 126.3 kcal/mol
Entropy at 298.15 K (vibrations below 60 cm^-1 counted as 60): 525.8 J/(mol K)
Rotational constants (GHz): 1.021, 0.234, 0.196

## C[C@](CF)(c1cc(NO)n[nH]1)[C@H](Cl)Oc1ccccn1, C12H14ClFN4O2

Frequencies (harmonic, cm-1): 22, 29, 32, 54, 63, 91, 109, 123, 140, 169, 194, 202, 212, 242, 278, 291, 299, 306, 352, 374, 396, 417, 442, 485, 518, 542, 566, 574, 612, 632, 683, 711, 720, 748, 765, 773, 793, 805, 871, 885, 894, 912, 982, 983, 995, 1009, 1010, 1013, 1028, 1044, 1054, 1060, 1097, 1124, 1137, 1161, 1181, 1194, 1221, 1241, 1280, 1294, 1308, 1319, 1334, 1338, 1368, 1376, 1408, 1418, 1430, 1457, 1472, 1498, 1505, 1508, 1518, 1534, 1543, 1608, 1628, 1650, 3053, 3086, 3134, 3148, 3152, 3154, 3186, 3199, 3220, 3224, 3265, 3508, 3680, 3832
Zero-point energy: 165.1 kcal/mol
Entropy at 298.15 K (vibrations below 60 cm^-1 counted as 60): 592.1 J/(mol K)
Rotational constants (GHz): 0.341, 0.261, 0.175

## C[C@](CF)(c1cc(NO)n[nH]1)[C@@H](Cl)Oc1ccccn1, C12H14ClFN4O2

Frequencies (harmonic, cm-1): 16, 30, 37, 44, 69, 80, 108, 137, 155, 186, 193, 212, 222, 231, 267, 290, 310, 337, 345, 367, 402, 416, 462, 476, 502, 521, 561, 600, 619, 627, 647, 691, 722, 746, 757, 787, 796, 825, 865, 880, 889, 908, 950, 979, 1006, 1009, 1010, 1022, 1029, 1045, 1049, 1059, 1090, 1123, 1126, 1160, 1165, 1206, 1215, 1259, 1279, 1294, 1299, 1311, 1329, 1336, 1376, 1381, 1410, 1417, 1428, 1458, 1470, 1498, 1507, 1508, 1515, 1534, 1540, 1609, 1628, 1649, 3055, 3076, 3134, 3142, 3147, 3162, 3187, 3197, 3218, 3223, 3282, 3510, 3682, 3833
Zero-point energy: 165.1 kcal/mol
Entropy at 298.15 K (vibrations below 60 cm^-1 counted as 60): 588.3 J/(mol K)
Rotational constants (GHz): 0.382, 0.286, 0.207

## C=C/C=C(\CC#N)C(=O)CCO, C9H11NO2

Frequencies (harmonic, cm-1): 32, 51, 55, 93, 117, 156, 170, 199, 234, 286, 333, 355, 380, 399, 439, 477, 517, 542, 617, 672, 713, 799, 879, 907, 935, 952, 957, 960, 999, 1014, 1023, 1068, 1106, 1164, 1214, 1232, 1255, 1283, 1318, 1334, 1370, 1402, 1416, 1432, 1452, 1462, 1477, 1511, 1637, 1685, 1709, 2296, 3036, 3040, 3068, 3089, 3110, 3124, 3150, 3175, 3186, 3250, 3811
Zero-point energy: 116.0 kcal/mol
Entropy at 298.15 K (vibrations below 60 cm^-1 counted as 60): 473.6 J/(mol K)
Rotational constants (GHz): 1.358, 0.516, 0.402

## COC(=O)/C=C/C=N/B(O)O, C5H8BNO4

Frequencies (harmonic, cm-1): 20, 48, 62, 77, 140, 153, 168, 211, 258, 283, 312, 368, 436, 496, 532, 563, 593, 692, 727, 735, 865, 884, 942, 1003, 1017, 1027, 1036, 1050, 1161, 1186, 1206, 1226, 1284, 1334, 1358, 1427, 1443, 1479, 1496, 1508, 1681, 1709, 1785, 3015, 3067, 3150, 3183, 3192, 3196, 3865, 3880
Zero-point energy: 89.4 kcal/mol
Entropy at 298.15 K (vibrations below 60 cm^-1 counted as 60): 460.4 J/(mol K)
Rotational constants (GHz): 4.724, 0.307, 0.293